# Isomers (calculated, isolated molecules, 298.15 K)

## C5H6N2O2 (±0.8 kJ/mol)

{"isomer": "N#C/C(C[C@H]1CO1)=N\\O", "relative_enthalpy_kj_per_mol": 0}
{"isomer": "N#C/C(C[C@H]1CO1)=N/O", "relative_enthalpy_kj_per_mol": 2}

## C11H13FO (±1 kJ/mol)

{"isomer": "Cc1ccc(/C=C(\\O)CCF)cc1", "relative_enthalpy_kj_per_mol": 0}
{"isomer": "Cc1ccc(/C=C(/O)CCF)cc1", "relative_enthalpy_kj_per_mol": 6}

## C6H5N3 (±1.7 kJ/mol)

{"isomer": "N#Cc1cccnc1N", "relative_enthalpy_kj_per_mol": 0}
{"isomer": "N#Cc1ccnc(N)c1", "relative_enthalpy_kj_per_mol": 12}
{"isomer": "N#Cc1cc(N)ccn1", "relative_enthalpy_kj_per_mol": 28}
{"isomer": "N#Cc1ncccc1N", "relative_enthalpy_kj_per_mol": 32}
{"isomer": "N#Cc1ccc(N)cn1", "relative_enthalpy_kj_per_mol": 37}
{"isomer": "Cc1cnc(C#N)nc1", "relative_enthalpy_kj_per_mol": 61}
{"isomer": "C#Cc1cnc(N)nc1", "relative_enthalpy_kj_per_mol": 138}
{"isomer": "C#Cc1cnc(N)cn1", "relative_enthalpy_kj_per_mol": 180}

## C7H8N2O4S2 (±3 kJ/mol)

{"isomer": "CC(=O)O/N=C/c1cc(S(C)(=O)=O)sn1", "relative_enthalpy_kj_per_mol": 0}
{"isomer": "O=[N+]([O-])CNS(=O)(=O)c1cccc(S)c1", "relative_enthalpy_kj_per_mol": 90}
{"isomer": "O=[N+]([O-])c1cccc(S(=O)(=O)NCS)c1", "relative_enthalpy_kj_per_mol": 104}

## C7H9F3O (±0.9 kJ/mol)

{"isomer": "O/C(=C\\C(F)(F)F)CC1CC1", "relative_enthalpy_kj_per_mol": 0}
{"isomer": "O/C(=C/C(F)(F)F)CC1CC1", "relative_enthalpy_kj_per_mol": 10}

## C11H14NO2P (±1 kJ/mol)

{"isomer": "CP(C)[C@H](O)/C=C/C(=O)c1ccncc1", "relative_enthalpy_kj_per_mol": 0}
{"isomer": "CP(C)[C@H](O)/C=C\\C(=O)c1ccncc1", "relative_enthalpy_kj_per_mol": 4}